A distorted molecule, calculated positions (Å) and forces (meV/Å, ±9). Atoms in the order of the SMILES, hydrogens last

**CC#C[C@H]1C(=O)N[C@@H]1P(C)C**

Energy above the relaxed shape: 707 meV

23
positions, forces
C 2.042 -3.238 2.635 -6 -17 42
C 1.654 -2.156 1.737 3325 -9593 7945
C 1.368 -1.330 1.055 -4016 11549 -9615
C 0.964 -0.198 0.084 528 -1596 1285
C 1.042 -0.543 -1.429 61 -114 164
O 1.904 -0.899 -2.182 -15 20 -17
N -0.291 -0.282 -1.588 -5 3 3
C -0.564 0.004 -0.173 88 -121 98
P -1.269 1.648 0.291 -20 5 10
C -2.803 1.564 -0.718 -4 6 21
C -0.277 2.754 -0.785 22 -12 -21
H 2.781 -2.893 3.355 -14 -17 -14
H 1.180 -3.611 3.185 26 3 -13
H 2.472 -4.065 2.074 2 -4 8
H 1.491 0.730 0.309 26 -148 104
H -0.898 -0.443 -2.375 18 16 16
H -1.155 -0.776 0.310 -15 14 -13
H -2.592 1.359 -1.768 0 -4 -13
H -3.330 2.515 -0.651 7 -4 0
H -3.461 0.789 -0.324 6 4 -4
H -0.215 2.387 -1.810 2 8 17
H 0.729 2.876 -0.385 -14 1 -4
H -0.750 3.736 -0.787 -1 4 3